**Computed effects of one substituent (isolated molecules)**

**Length of the C-C bond**

substituent	molecule	length of the C-C bond (Å)
dimethylphosphino	CP(C)CC(=O)O	1.491
dihydroxyboryl	O=C(O)CB(O)O	1.494
H	CC(=O)O (acetic acid)	1.497
silyl	O=C(O)C[SiH3]	1.499
fluoromethyl	O=C(O)CCF	1.500
methylthio	CSCC(=O)O	1.500
hydroxymethyl	O=C(O)CCO	1.501
aminomethyl	NCCC(=O)O	1.502
propargyl	C#CCCC(=O)O	1.502
acetamido	CC(=O)NCC(=O)O	1.502
cyclobutyl	O=C(O)CC1CCC1 (carboxymethylcyclobutane)	1.503
2-oxopropyl	CC(=O)CCC(=O)O	1.503
chloromethyl	O=C(O)CCCl	1.503
carbamoyl	NC(=O)CC(=O)O	1.503
2-hydroxyethyl	O=C(O)CCCO	1.503
formyl	O=CCC(=O)O	1.503
difluoromethyl	O=C(O)CC(F)F	1.504
ethyl	CCCC(=O)O	1.504
methylsulfonyl	CS(=O)(=O)CC(=O)O	1.505
hydroxy	O=C(O)CO	1.505
tert-butyl	CC(C)(C)CC(=O)O	1.505
methoxymethyl	COCCC(=O)O	1.505
mercapto	O=C(O)CS	1.507
trifluoromethyl	O=C(O)CC(F)(F)F	1.507
4-cyanophenyl	N#Cc1ccc(CC(=O)O)cc1	1.508
isopropenyl	C=C(C)CC(=O)O	1.508
4-nitrophenyl	O=C(O)Cc1ccc([N+](=O)[O-])cc1	1.509
bromo	O=C(O)CBr	1.509
fluoro	O=C(O)CF	1.509
chloro	O=C(O)CCl	1.510
propynyl	CC#CCC(=O)O	1.512
2-thienyl	O=C(O)Cc1cccs1 (2-carboxymethylthiophene)	1.512
ethynyl	C#CCC(=O)O (carboxymethylacetylene)	1.512
amino	NCC(=O)O (glycine)	1.513
trifluoromethoxy	O=C(O)COC(F)(F)F	1.513
cyano	N#CCC(=O)O	1.513
methoxy	COCC(=O)O	1.517
phenoxy	O=C(O)COc1ccccc1	1.518
dimethylamino	CN(C)CC(=O)O	1.523
methoxycarbonyl	COC(=O)CC(=O)O	1.525

**Length of the C-Si bond**

substituent	molecule	length of the C-Si bond (Å)
bromo	CS(=O)(=O)C[SiH2]Br	1.884
acetyl	CC(=O)[SiH2]CS(C)(=O)=O	1.888
phenyl	CS(=O)(=O)C[SiH2]c1ccccc1	1.892
H	CS(=O)(=O)C[SiH3]	1.894
tert-butyl	CC(C)(C)[SiH2]CS(C)(=O)=O	1.903
hydroxymethyl	CS(=O)(=O)C[SiH2]CO	1.904

**Length of the C:O bond**

substituent	molecule	length of the C:O bond (Å)
dimethylamino	CN(C)c1cc(C(N)=O)on1	1.343
methylthio	CSc1cc(C(N)=O)on1	1.346
ethyl	CCc1cc(C(N)=O)on1	1.346
acetamido	CC(=O)Nc1cc(C(N)=O)on1	1.346
H	NC(=O)c1ccno1	1.347
2-thienyl	NC(=O)c1cc(-c2cccs2)no1	1.347
hydroxy	NC(=O)c1cc(O)no1	1.347
bromo	NC(=O)c1cc(Br)no1	1.348
propynyl	CC#Cc1cc(C(N)=O)on1	1.348
ethynyl	C#Cc1cc(C(N)=O)on1	1.348
methoxy	COc1cc(C(N)=O)on1	1.348
trifluoromethyl	NC(=O)c1cc(C(F)(F)F)no1	1.348
vinyl	C=Cc1cc(C(N)=O)on1	1.348
cyano	N#Cc1cc(C(N)=O)on1	1.348
isopropenyl	C=C(C)c1cc(C(N)=O)on1	1.349
aminomethyl	NCc1cc(C(N)=O)on1	1.349
methylsulfonyl	CS(=O)(=O)c1cc(C(N)=O)on1	1.350
carbamoyl	NC(=O)c1cc(C(N)=O)on1	1.353